Reaction energies, computed (isolated molecules, 298.15 K, from a machine-learned potential, ±0.03 eV)

| reaction | type | heat of reaction (eV) | ΔG (eV) |
| --- | --- | --- | --- |
| O=CC1CCCCN1 + hydrogen cyanide (C#N) ⇌ N#CC(O)C1CCCCN1 | addition of hydrogen cyanide to the carbonyl group | -0.765 | -0.250 |
| O=CC1CCCCN1 + water (O) ⇌ OC(O)C1CCCCN1 | hydration of the carbonyl group | -0.511 | 0.022 |
| O=CC1CCCCN1 + chlorine (ClCl) ⇌ O=CC1NCCCC1Cl + hydrogen chloride (Cl) | chlorination of a saturated carbon | -1.376 | -1.331 |
| O=CC1CCCCN1 + methanol (CO) ⇌ COC(O)C1CCCCN1 | addition of methanol to the carbonyl group | -0.689 | -0.099 |
| CCN(C)c1nnsn1 + chlorine (ClCl) ⇌ CCN(CCl)c1nnsn1 + hydrogen chloride (Cl) | chlorination of a saturated carbon | -1.320 | -1.278 |
| CCN(C)c1nnsn1 + methane (C) ⇌ ethane (CC) + CN(C)c1nnsn1 | exchange of groups with methane | 0.202 | 0.160 |
| CCN(C)c1nnsn1 + chlorine (ClCl) ⇌ CC(Cl)N(C)c1nnsn1 + hydrogen chloride (Cl) | chlorination of a saturated carbon | -1.397 | -1.358 |
| CN(C)C1CC(=O)N1 + chlorine (ClCl) ⇌ CN(C)C1(Cl)CC(=O)N1 + hydrogen chloride (Cl) | chlorination of a saturated carbon | -1.515 | -1.479 |
| CN(C)C1CC(=O)N1 + chlorine (ClCl) ⇌ CN(CCl)C1CC(=O)N1 + hydrogen chloride (Cl) | chlorination of a saturated carbon | -1.513 | -1.490 |
| O=C(CF)NCCl + water (O) ⇌ NCCl + O=C(O)CF | hydrolysis of the C(=O)-N bond | 0.230 | 0.180 |
| O=C(CF)NCCl + chlorine (ClCl) ⇌ O=C(CF)NC(Cl)Cl + hydrogen chloride (Cl) | chlorination of a saturated carbon | -1.098 | -1.071 |
| O=C(CF)NCCl + methane (C) ⇌ CC(=O)NCCl + fluoromethane (CF) | exchange of groups with methane | 0.221 | 0.176 |
| O=C(CF)NCCl + chlorine (ClCl) ⇌ O=C(NCCl)C(F)Cl + hydrogen chloride (Cl) | chlorination of a saturated carbon | -1.146 | -1.117 |